## Computed conformers of CN(c1ccccn1)[C@H]1CNC[C@@H]1C=O (gas phase, atoms numbered as in the SMILES, hydrogens last, from a machine-learned potential, ±0.4 kJ/mol)

conformer	shape	energy above the lowest (kJ/mol)
1	C1-N2-C3-C4 16°; C1-N2-C9-C10 -49°; C12-C13-C14-O15 -3°	0.00
2	C1-N2-C3-C4 -47°; C1-N2-C9-C10 46°; C12-C13-C14-O15 -61°	5.23
3	C1-N2-C3-C4 3°; C1-N2-C9-C10 108°; C12-C13-C14-O15 -4°	7.59
4	C1-N2-C3-C4 -165°; C1-N2-C9-C10 -49°; C12-C13-C14-O15 -95°	8.00
5	C1-N2-C3-C4 -50°; C1-N2-C9-C10 48°; C12-C13-C14-O15 86°	8.71